## Calculated geometry and vibrations (gas phase, Å, at the energy minimum)

### N#C/C=N/Cc1ccc(F)cc1, C9H7FN2

19
N#C/C=N/Cc1ccc(F)cc1 C9H7FN2
C -1.10 -2.72 -0.37
C 1.68 3.57 -1.36
H -2.00 0.01 1.38
C 0.20 -2.38 -0.71
C 0.94 2.85 -0.35
H 1.17 0.81 1.82
F -1.60 -3.90 -0.78
C -1.91 -1.88 0.38
C 0.71 -1.17 -0.28
C 0.49 1.01 0.98
N 2.23 4.19 -2.16
H 0.11 3.38 0.11
N 1.28 1.66 -0.05
H 1.71 -0.88 -0.55
H -0.32 1.65 1.35
H -2.92 -2.18 0.62
H 0.79 -3.07 -1.30
C -0.08 -0.30 0.48
C -1.38 -0.66 0.80

Vibrational wavenumbers, cm⁻¹: 16, 44, 118, 130, 174, 226, 326, 332, 391, 422, 430, 459, 505, 537, 616, 647, 714, 775, 831, 844, 858, 934, 953, 982, 994, 1035, 1039, 1064, 1118, 1178, 1229, 1248, 1268, 1315, 1324, 1361, 1396, 1452, 1492, 1554, 1646, 1661, 1683, 2286, 3000, 3064, 3072, 3181, 3203, 3218, 3219
Zero-point energy: 368.2 kJ/mol
Entropy at 298.15 K (vibrations below 60 cm^-1 counted as 60): 425.9 J/(mol K)
Rotational constants (GHz): 2.667, 0.369, 0.347

### O=C(Oc1cnsn1)c1cccnc1, C8H5N3O2S

19
O=C(Oc1cnsn1)c1cccnc1 C8H5N3O2S
N -0.11 1.11 -3.24
O -1.42 -1.35 -0.13
C -0.53 0.33 -2.24
N 0.68 -1.49 3.19
C -1.55 -1.66 2.65
C 0.93 1.90 -2.99
H 1.61 1.18 0.25
O 0.13 -0.43 1.24
C -0.25 -1.20 2.31
C -0.51 -0.58 0.05
C 1.14 1.17 -0.72
C 0.05 0.33 -0.97
C 1.58 1.97 -1.76
H 2.42 2.64 -1.63
N -1.58 -2.30 3.79
H -2.44 -1.53 2.06
H 1.26 2.52 -3.81
S -0.06 -2.31 4.38
H -1.37 -0.31 -2.44

Vibrational wavenumbers, cm⁻¹: 21, 40, 60, 95, 167, 206, 284, 325, 376, 395, 435, 477, 532, 624, 645, 685, 713, 719, 743, 759, 810, 839, 842, 888, 899, 966, 996, 1008, 1017, 1043, 1059, 1118, 1146, 1221, 1226, 1273, 1297, 1358, 1363, 1402, 1459, 1511, 1536, 1621, 1640, 1806, 3181, 3196, 3210, 3225, 3269
Zero-point energy: 333.3 kJ/mol
Entropy at 298.15 K (vibrations below 60 cm^-1 counted as 60): 444.5 J/(mol K)
Rotational constants (GHz): 2.383, 0.276, 0.250